Heats of reaction, computed (gas phase, 298.15 K, from a machine-learned potential, ±3 kJ/mol):

| reaction | heat of reaction (kJ/mol) | Gibbs energy of reaction (kJ/mol) |
| --- | --- | --- |
| OCC(Cl)c1cccs1 + methane (C) = CC(Cl)c1cccs1 + methanol (CO) | 28 | 19 |
| OCC(Cl)c1cccs1 + methane (C) = ethanol (CCO) + 2-chloromethylthiophene (ClCc1cccs1) | 29 | 17 |
| OCC(Cl)c1cccs1 + chlorine (ClCl) = OC(Cl)C(Cl)c1cccs1 + hydrogen chloride (Cl) | -131 | -128 |
| OCC(Cl)c1cccs1 = O=CC(Cl)c1cccs1 + hydrogen ([H][H]) | 91 | 53 |
| OCC(Cl)c1cccs1 + nitric acid (O[N+](=O)[O-]) = O=[N+]([O-])c1ccc(C(Cl)CO)s1 + water (O) | -107 | -101 |
| OCC(Cl)c1cccs1 = OC=Cc1cccs1 + hydrogen chloride (Cl) | 35 | -9 |
| OCC(Cl)c1cccs1 + chlorine (ClCl) = OCC(Cl)c1ccc(Cl)s1 + hydrogen chloride (Cl) | -105 | -104 |
| OCC(Cl)c1cccs1 + chlorine (ClCl) = OCC(Cl)c1sccc1Cl + hydrogen chloride (Cl) | -116 | -114 |